## Calculated geometry (gas phase, Å, at the energy minimum)

### N[C@H](OC(F)(F)F)[C@@H]1OCCC[C@H]1F, C7H11F4NO2

Rotational constants (GHz): 1.468, 0.347, 0.339

25
C7H11F4NO2
H -3.4396 1.0478 0.3799
F -1.9900 -0.0263 -1.7789
H -1.3621 2.4504 1.5198
H 1.0442 -0.7151 1.6701
F 4.3997 0.8871 -0.7819
O 2.3381 0.4177 -0.3433
H -3.0042 -1.3023 0.2749
H -1.5503 2.2501 -0.2275
F 3.8952 -1.1774 -0.4039
C 3.4503 -0.0185 -0.9276
H -0.9569 -1.5902 -1.0745
H -1.5566 -1.1701 1.2672
C -1.4225 1.7182 0.7198
H 1.3457 -1.1967 -1.1818
O -0.1653 1.0496 0.7033
C -0.0284 0.2832 -0.4739
H 2.0125 -1.8714 0.9951
C -2.1385 -0.6780 0.4887
N 1.1792 -1.3172 0.8695
C -1.2575 -0.6004 -0.7327
H -2.8445 0.6897 1.9926
H 0.0941 0.9429 -1.3392
C -2.5649 0.7216 0.9406
F 3.2923 -0.2489 -2.2400
C 1.2303 -0.5458 -0.3162

### N[C@H](OC(F)(F)F)[C@@H]1OCCC[C@@H]1F, C7H11F4NO2

Rotational constants (GHz): 1.297, 0.439, 0.378

25
C7H11F4NO2
F 2.5137 2.8048 0.6948
H -3.1060 -0.1750 0.1261
H -1.5188 -1.4986 1.4284
O 1.5943 0.9165 1.4472
H -2.2908 -2.2881 -0.9171
C 1.7479 2.2254 1.6430
H 0.2992 1.3233 -0.1027
H 2.4983 -0.4780 -0.7429
H -2.5039 -1.0799 -2.1817
F 2.3377 2.4155 2.8100
C -1.1766 -0.5850 0.9394
N 1.9322 0.3467 -0.8787
F -1.2351 0.4352 1.8785
H -0.2894 -2.2924 -2.3431
H 2.5170 1.1579 -1.0063
F 0.5940 2.8988 1.6414
C 0.2757 -0.7931 0.5111
C -2.0786 -0.2533 -0.2266
H 0.8333 -1.2213 1.3432
O 0.3343 -1.7639 -0.5112
C -1.9236 -1.3314 -1.2937
C 0.9929 0.5274 0.1615
C -0.4592 -1.4644 -1.6594
H -0.0910 -0.5477 -2.1271
H -1.7974 0.7207 -0.6340